**Computed bond dissociation enthalpy by substituent (gas phase, 298.15 K, ±2 kJ/mol)**

| substituent | molecule | product | bond dissociation enthalpy (kJ/mol) |
| --- | --- | --- | --- |
| vinyl | C#CCCCC=C | C#CC[CH2] + [CH2]C=C | 318.2 |
| ethynyl | C#CCCCC#C | C#C[CH2] + C#CC[CH2] | 334.6 |
| methylthio | C#CCCCSC | C#CC[CH2] + [CH2]SC | 347.0 |
| amino | C#CCCCN | C#CC[CH2] + [CH2]N | 348.9 |
| acetamido | C#CCCCNC(C)=O | C#CC[CH2] + [CH2]NC(C)=O | 356.1 |
| acetyl | C#CCCCC(C)=O | C#CC[CH2] + [CH2]C(C)=O | 359.2 |
| carboxy | C#CCCCC(=O)O | C#CC[CH2] + [CH2]C(=O)O | 366.9 |
| hydroxy | C#CCCCO | C#CC[CH2] + [CH2]O | 367.8 |
| methoxy | C#CCCCOC | C#CC[CH2] + [CH2]OC | 368.7 |
| phenoxy | C#CCCCOc1ccccc1 | C#CC[CH2] + [CH2]Oc1ccccc1 | 374.8 |
| isopropyl | C#CCCCC(C)C | C#CC[CH2] + [CH2]C(C)C | 375.8 |
| chloro | C#CCCCCl | C#CC[CH2] + [CH2]Cl | 376.7 |
| chloromethyl | C#CCCCCCl | C#CC[CH2] + [CH2]CCl | 378.5 |
| H | C#CCCC | C#CC[CH2] + [CH3] | 379.0 |
| carboxymethyl | C#CCCCCC(=O)O | C#CC[CH2] + [CH2]CC(=O)O | 379.2 |
| benzyl | C#CCCCCc1ccccc1 | C#CC[CH2] + [CH2]Cc1ccccc1 | 379.9 |
| bromo | C#CCCCBr | C#CC[CH2] + [CH2]Br | 381.7 |
| propargyl | C#CCCCCC#C | C#CC[CH2] + C#CC[CH2] | 382.5 |
| nitro | C#CCCC[N+](=O)[O-] | C#CC[CH2] + [CH2][N+](=O)[O-] | 384.0 |

| substituent | molecule | product | bond dissociation enthalpy (kJ/mol) |
| --- | --- | --- | --- |
| phenyl | FC(Cl)Cc1ccccc1 | FC(Cl)[CH]c1ccccc1 + [H] | 375.5 |
| 4-fluorophenyl | Fc1ccc(CC(F)Cl)cc1 | Fc1ccc([CH]C(F)Cl)cc1 + [H] | 376.1 |
| amino | NCC(F)Cl | N[CH]C(F)Cl + [H] | 381.4 |
| mercapto | FC(Cl)CS | FC(Cl)[CH]S + [H] | 393.9 |
| acetyl | CC(=O)CC(F)Cl | CC(=O)[CH]C(F)Cl + [H] | 395.5 |
| hydroxy | OCC(F)Cl | O[CH]C(F)Cl + [H] | 397.6 |
| carboxy | O=C(O)CC(F)Cl | O=C(O)[CH]C(F)Cl + [H] | 404.5 |
| allyl | C=CCCC(F)Cl | C=CC[CH]C(F)Cl + [H] | 418.0 |
| fluoro | FCC(F)Cl | F[CH]C(F)Cl + [H] | 423.0 |
| H | CC(F)Cl | [CH2]C(F)Cl + [H] | 431.4 |

| substituent | molecule | product | bond dissociation enthalpy (kJ/mol) |
| --- | --- | --- | --- |
| H | N=CCOC(F)(F)F | [N]=CCOC(F)(F)F + [H] | 384.5 |
| methyl | CC(=N)COC(F)(F)F | CC(=[N])COC(F)(F)F + [H] | 388.0 |
| carboxymethyl | N=C(COC(F)(F)F)CC(=O)O | [N]=C(COC(F)(F)F)CC(=O)O + [H] | 388.7 |
| methoxymethyl | COCC(=N)COC(F)(F)F | COCC(=[N])COC(F)(F)F + [H] | 391.3 |
| 4-methylphenyl | Cc1ccc(C(=N)COC(F)(F)F)cc1 | Cc1ccc(C(=[N])COC(F)(F)F)cc1 + [H] | 393.7 |
| propynyl | CC#CC(=N)COC(F)(F)F | CC#CC(=[N])COC(F)(F)F + [H] | 396.9 |
| 2-furyl | N=C(COC(F)(F)F)c1ccco1 | [N]=C(COC(F)(F)F)c1ccco1 + [H] | 401.3 |